Computed bonds broken and formed (isolated molecules, 298.15 K, bond dissociation enthalpies in kJ/mol, from a machine-learned potential, ±2 kJ/mol)

CC1CCN(C)CC1 + ClCl (chlorine) → CCl (chloromethane) + CN1CCC(Cl)CC1: ΔH -93.3 kJ/mol
  broken: C-C in CC1CCN(C)CC1 374.8, Cl-Cl in ClCl (chlorine) 242.0
  formed: C-Cl in CCl (chloromethane) 349.7, C-Cl in CN1CCC(Cl)CC1 360.4

CC1CCN(Cl)CC1 + OO (hydrogen peroxide) → O (water) + OCC1CCN(Cl)CC1: ΔH -255.4 kJ/mol
  broken: H-C in CC1CCN(Cl)CC1 420.7, O-O in OO (hydrogen peroxide) 209.5
  formed: H-O in O (water) 496.4, C-O in OCC1CCN(Cl)CC1 389.2